Reaction enthalpies from bond strengths, calculated (gas phase, 298.15 K, bond dissociation enthalpies in kJ/mol, from a machine-learned potential, ±2 kJ/mol):

CC(=O)c1c[nH]c2cc(N(C)C)ccc12 + chlorine, ClCl -> hydrogen chloride, Cl + CC(=O)c1c[nH]c2cc(N(C)C)cc(Cl)c12; broken H-C in CC(=O)c1c[nH]c2cc(N(C)C)ccc12 472.7, Cl-Cl in chlorine, ClCl 242.0; formed H-Cl in hydrogen chloride, Cl 431.1, C-Cl in CC(=O)c1c[nH]c2cc(N(C)C)cc(Cl)c12 385.6; ΔH 714.7 - 816.7 = -102.0 kJ/mol

C[Si](C)(C)C=CC(=O)O + ammonia, N -> NC(=O)O + C=C[Si](C)(C)C; broken C-C in C[Si](C)(C)C=CC(=O)O 421.1, N-H in ammonia, N 448.6; formed C-N in NC(=O)O 435.2, C-H in C=C[Si](C)(C)C 447.7; ΔH 869.7 - 882.9 = -13.2 kJ/mol